Computed bond lengths and angles (isolated molecules, atoms numbered as in the SMILES, hydrogens last)

**CC[C@@H]1C[C@]1(F)O[C@H]1OCS[C@@H](S)[C@H]1C(F)F**

bond: length (Å)
C1-C2: 1.523
C2-C3: 1.505
C3-C4: 1.535
C4-C5: 1.484
C5-F6: 1.365
C5-O7: 1.372
O7-C8: 1.417
C8-O9: 1.393
O9-C10: 1.413
C10-S11: 1.801
S11-C12: 1.812
C12-S13: 1.830
C12-C14: 1.534
C14-C15: 1.515
C15-F16: 1.359
C15-F17: 1.364
C5-C3: 1.477
C14-C8: 1.528

angle: value (degrees)
C1-C2-C3: 112.0
C2-C3-C4: 119.9
C2-C3-C5: 120.2
C4-C3-C5: 59.0
C3-C4-C5: 58.6
C4-C5-F6: 116.7
C4-C5-O7: 122.1
C4-C5-C3: 62.5
F6-C5-O7: 111.7
F6-C5-C3: 116.9
O7-C5-C3: 118.9
C5-O7-C8: 115.7
O7-C8-O9: 112.9
O7-C8-C14: 106.0

**CC[C@@H]1C[C@@H]1C(=O)N[C@]1(B(O)O)C[C@@H](Cl)[C@@H](S(N)(=O)=O)[C@@H](OC)C1**

bond: length (Å)
C1-C2: 1.524
C2-C3: 1.507
C3-C4: 1.499
C4-C5: 1.507
C5-C6: 1.491
C6=O7: 1.226
C6-N8: 1.358
N8-C9: 1.473
C9-B10: 1.604
B10-O11: 1.362
B10-O12: 1.359
C9-C13: 1.537
C13-C14: 1.522
C14-Cl15: 1.783
C14-C16: 1.534
C16-S17: 1.815
S17-N18: 1.628
S17=O19: 1.428
S17=O20: 1.423
C16-C21: 1.540
C21-O22: 1.420
O22-C23: 1.417
C21-C24: 1.524
C5-C3: 1.513
C24-C9: 1.535

angle: value (degrees)
C1-C2-C3: 112.0
C2-C3-C4: 120.6
C2-C3-C5: 120.5
C4-C3-C5: 60.0
C3-C4-C5: 60.4
C4-C5-C6: 123.6
C4-C5-C3: 59.5
C6-C5-C3: 119.9
C5-C6-O7: 121.5
C5-C6-N8: 117.7
O7-C6-N8: 120.8
C6-N8-C9: 118.2
N8-C9-B10: 108.5
N8-C9-C13: 108.0